Conformers (computed, isolated molecules, atoms numbered as in the SMILES, hydrogens last, ±0.1 kcal/mol):

C=C[C@@H]1CN[C@@]2(CO)[C@@H]1[C@@H](CNc1cn[nH]n1)[C@@H]2/C=N/OP(C)C

| conformer | shape | relative energy (kcal/mol) |
| --- | --- | --- |
| 1 | C1-C2-C3-C4 -11°; N5-C6-C7-O8 -64°; C6-C7-O8-H34 -176°; C9-C10-C11-N12 74°; C10-C11-N12-C13 101° | 0.00 |
| 2 | C1-C2-C3-C4 -119°; N5-C6-C7-O8 55°; C6-C7-O8-H34 -43°; C9-C10-C11-N12 78°; C10-C11-N12-C13 177°; hydrogen bond O8-H···N5 2.25 Å | 1.20 |
| 3 | C1-C2-C3-C4 -129°; N5-C6-C7-O8 -61°; C6-C7-O8-H34 72°; C9-C10-C11-N12 81°; C10-C11-N12-C13 -166° | 1.26 |
| 4 | C1-C2-C3-C4 -128°; N5-C6-C7-O8 62°; C6-C7-O8-H34 -176°; C9-C10-C11-N12 175°; C10-C11-N12-C13 -175°; hydrogen bond N5-H···O8 2.29 Å | 1.72 |
| 5 | C1-C2-C3-C4 -126°; N5-C6-C7-O8 -60°; C6-C7-O8-H34 -175°; C9-C10-C11-N12 -169°; C10-C11-N12-C13 -163°; hydrogen bond N12-H···N20 2.28 Å | 2.51 |

C=C[C@@H]1CN[C@@]2(CO)[C@@H]1[C@H](CNc1cn[nH]n1)[C@@H]2/C=N/OP(C)C

| conformer | shape | relative energy (kcal/mol) |
| --- | --- | --- |
| 1 | C1-C2-C3-C4 138°; N5-C6-C7-O8 56°; C6-C7-O8-H34 -43°; C9-C10-C11-N12 172°; C10-C11-N12-C13 -179°; hydrogen bond O8-H···N5 2.24 Å; hydrogen bond N12-H···N20 2.13 Å | 0.00 |
| 2 | C1-C2-C3-C4 142°; N5-C6-C7-O8 173°; C6-C7-O8-H34 77°; C9-C10-C11-N12 -54°; C10-C11-N12-C13 173°; hydrogen bond O8-H···N20 1.87 Å; hydrogen bond N12-H···O8 2.11 Å | 1.39 |
| 3 | C1-C2-C3-C4 138°; N5-C6-C7-O8 62°; C6-C7-O8-H34 -176°; C9-C10-C11-N12 175°; C10-C11-N12-C13 -167°; hydrogen bond N12-H···N20 2.16 Å | 1.64 |
| 4 | C1-C2-C3-C4 -1°; N5-C6-C7-O8 171°; C6-C7-O8-H34 178°; C9-C10-C11-N12 74°; C10-C11-N12-C13 -171° | 2.46 |
| 5 | C1-C2-C3-C4 -124°; N5-C6-C7-O8 173°; C6-C7-O8-H34 173°; C9-C10-C11-N12 70°; C10-C11-N12-C13 -177° | 3.02 |

C=C[C@@H]1CN[C@@]2(CO)[C@@H]1[C@H](CNc1cn[nH]n1)[C@H]2/C=N\OP(C)C

| conformer | shape | relative energy (kcal/mol) |
| --- | --- | --- |
| 1 | C1-C2-C3-C4 -125°; N5-C6-C7-O8 54°; C6-C7-O8-H34 -43°; C9-C10-C11-N12 -172°; C10-C11-N12-C13 -62°; hydrogen bond O8-H···N5 2.23 Å | 0.00 |
| 2 | C1-C2-C3-C4 135°; N5-C6-C7-O8 58°; C6-C7-O8-H34 -178°; C9-C10-C11-N12 -172°; C10-C11-N12-C13 173°; hydrogen bond N5-H···O8 2.26 Å; hydrogen bond N12-H···O21 1.99 Å | 0.50 |
| 3 | C1-C2-C3-C4 -3°; N5-C6-C7-O8 -54°; C6-C7-O8-H34 -51°; C9-C10-C11-N12 69°; C10-C11-N12-C13 65° | 2.25 |
| 4 | C1-C2-C3-C4 1°; N5-C6-C7-O8 -56°; C6-C7-O8-H34 64°; C9-C10-C11-N12 -165°; C10-C11-N12-C13 -170°; hydrogen bond N12-H···O21 2.18 Å | 3.68 |